Calculated geometry (isolated molecules, Å, at the energy minimum)

22
C7H13NO
H -2.611 1.529 -0.751
O -0.541 -0.175 -0.741
N -3.281 -0.168 0.376
H 2.519 -2.339 -2.055
C 2.166 0.078 0.365
H 1.334 -2.316 -0.746
H 3.060 0.143 0.978
C 2.319 -1.968 -1.051
C -1.389 1.248 0.980
H -1.031 2.279 1.051
H -4.237 -0.178 0.049
C 2.362 -0.439 -1.025
C -0.314 0.438 0.288
C 1.013 0.447 0.943
H -1.482 0.878 2.004
H -2.754 -0.776 -0.238
C -2.732 1.182 0.280
H 3.333 -0.098 -1.387
H 1.592 -0.050 -1.684
H 3.060 -2.396 -0.377
H -3.420 1.865 0.779
H 1.034 0.816 1.962

Structure: CC/C=C\C(=O)CCN

28
C9H16N2O
H -1.558 -1.216 2.682
C -1.613 -2.276 0.741
H 0.022 -1.677 2.061
H -0.068 1.413 2.482
H -2.665 -2.440 0.966
H -0.024 0.355 -2.347
O 3.832 0.330 -1.562
C 2.031 1.415 -0.913
H 0.439 2.673 -1.407
H -1.362 1.106 -1.473
C 0.191 1.020 1.498
H -2.390 -1.153 -0.964
C -0.813 -0.005 1.007
H -1.795 0.483 0.935
H 4.001 -0.454 -2.087
H 1.175 0.548 1.587
H 2.738 2.056 -0.392
N 2.430 0.419 -1.594
C -0.431 -0.487 -0.387
C -1.445 -1.596 -0.642
C 0.572 1.764 -0.813
C -0.363 0.673 -1.361
H -0.552 2.688 0.604
C -0.967 -1.315 1.772
H -1.129 -3.251 0.763
N 0.309 2.156 0.577
H 0.565 -0.937 -0.314
H -1.129 -2.292 -1.418

Structure: O/N=C/[C@H]1C[C@@H]2CCC[C@H]2CN1

28
C9H16N2O
C 0.082 -0.008 1.655
H -0.362 2.529 -0.450
H 1.333 -1.652 1.113
C 1.136 1.492 -2.233
N 0.624 1.558 -3.396
C -1.526 -1.837 1.582
H 2.099 1.948 -2.015
H -0.945 1.879 1.710
N 0.125 1.727 -0.069
H -0.351 -2.905 0.052
C 0.396 0.781 -1.150
H -2.527 -1.483 1.335
C -0.822 -0.858 2.545
H -0.207 -1.411 3.256
C -0.644 -1.889 0.313
C 0.588 -1.021 0.620
H -0.529 0.382 -1.588
H -1.188 -1.490 -0.544
H 2.209 0.045 -0.306
C -0.691 1.114 0.976
H -1.636 0.718 0.574
H 1.410 -1.102 -1.381
H -1.645 -2.819 2.036
H -1.528 -0.259 3.122
H 0.977 2.235 -5.095
O 1.470 2.253 -4.273
H 0.913 0.436 2.206
C 1.238 -0.365 -0.594

Structure: O/N=C/[C@H]1C[C@@H]2CCC[C@@H]2CN1

24
C7H12N2O3
O 2.051 2.532 1.042
H -3.471 0.208 0.150
H 0.594 -0.677 -1.904
C -0.775 -0.325 -0.288
N -2.926 0.849 -0.411
C -0.035 0.883 0.282
H 2.096 -2.256 -0.710
C 2.042 -0.511 0.485
H 0.960 -2.322 0.643
N 1.861 1.572 1.768
H -3.576 1.323 -1.023
H -1.202 -0.900 0.544
H -0.330 -2.098 -1.442
O 3.227 -0.302 0.421
C 1.352 -1.688 -0.158
C 1.080 0.426 1.212
H -2.324 -0.754 -1.707
H 0.682 -0.096 2.082
H 0.403 1.461 -0.533
C -1.923 0.122 -1.184
H -1.529 0.797 -1.946
C 0.194 -1.226 -1.047
O 2.275 1.448 2.909
H -0.727 1.533 0.814

Structure: NC[C@H]1CCC(=O)[C@@H]([N+](=O)[O-])C1

43
C13H22F2N2O2S2
F 0.176 -1.779 -3.279
C -0.438 -0.727 1.041
H -4.773 -0.910 0.236
O -0.313 1.221 -4.176
H 1.580 0.853 3.197
H -1.209 1.184 -1.206
H 2.170 0.678 1.538
C -0.470 2.741 3.352
H -0.273 3.308 -2.875
H 2.040 -2.897 -1.588
C 1.056 -1.181 -2.383
H 1.985 -1.002 -2.924
S 0.727 1.362 -3.209
H 0.368 -2.742 -1.103
S -1.191 1.171 2.846
C 0.787 -1.666 1.101
H 0.897 -1.511 3.244
H -0.301 3.372 2.485
H -3.634 -2.204 -0.430
H -1.201 3.215 4.003
C -2.737 -0.380 0.127
H 0.456 2.601 3.904
H 2.610 -1.930 0.278
C 0.044 0.620 1.645
H -2.898 0.615 0.526
C 1.292 -2.181 -1.249
C -1.317 -0.730 -0.234
C 1.471 -1.182 2.377
N 0.459 2.782 -2.421
H -1.336 -1.770 -0.569
H -1.570 -0.161 -2.271
H 2.487 -1.565 2.482
C -3.768 -1.208 -0.028
F 0.181 1.619 0.680
O 2.107 1.322 -3.588
C 1.422 0.338 2.253
N 1.724 -1.544 -0.011
H 0.429 -2.700 1.198
H -1.093 -1.151 1.809
C 0.507 0.152 -1.906
H 1.312 3.310 -2.312
C -0.940 0.155 -1.439
H 1.176 0.499 -1.119

Structure: C=C[C@H]1C[C@H](S(N)(=O)=O)[C@H](F)CN[C@H]2CC[C@](F)(SC)[C@@H]12

43
C13H22F2N2O2S2
H -1.001 -1.925 -0.985
O 2.714 1.295 -3.112
H -2.379 -1.507 1.758
C 0.526 0.221 -2.145
H 1.077 -2.928 4.733
C -1.583 -1.193 -1.544
H -3.380 -0.062 1.946
H 3.912 -0.339 0.457
H -1.830 1.255 0.649
H -1.500 1.105 3.096
C 0.310 1.395 -1.182
C 0.697 1.057 0.274
S 1.482 0.737 -3.573
N -2.274 -0.294 -0.648
H -2.334 -1.761 -2.096
C -0.707 -0.540 -2.607
C -0.167 -0.075 0.835
H -0.080 1.723 -4.828
C -1.681 0.170 0.601
H 1.214 -0.507 -1.699
H -2.682 0.463 -1.171
H 0.934 2.231 -1.497
H -0.394 -1.299 -3.323
H -1.600 -0.458 3.911
H 1.254 2.711 -4.518
C 2.185 0.834 0.301
C 0.585 -1.995 4.469
N 0.622 2.008 -4.159
H 0.128 -1.011 0.357
C -2.358 -0.419 1.837
C 2.834 -0.306 0.527
H 1.193 -1.163 4.810
H 2.764 1.710 0.027
C -0.048 -0.273 2.377
H -0.396 -1.970 4.937
F 0.876 0.593 2.946
H 0.485 1.955 0.863
F -1.536 0.351 -3.311
H 2.333 -1.219 0.813
C -1.429 0.024 2.952
S 0.476 -1.979 2.672
H -0.720 1.738 -1.252
O 1.478 -0.354 -4.498

Structure: C=C[C@H]1C[C@H](S(N)(=O)=O)[C@H](F)CN[C@H]2CC[C@@](F)(SC)[C@H]12